# Computed conformers (isolated molecules, atoms numbered as in the SMILES, hydrogens last, ±0.1 kcal/mol)

## C1C[C@@H]2CCN[C@]23CCS[C@@H]3C1

{"conformer": "1", "shape": "C4 on C3 equatorial; N6 on C7 equatorial; C8 on C7 axial; S10 on C11 equatorial", "delta_e_kcal_per_mol": 0.00}
{"conformer": "2", "shape": "differs in other angles", "delta_e_kcal_per_mol": 2.10}

## C1C[C@@H]2CCN[C@@]23CSCC[C@@H]3C1

{"conformer": "1", "shape": "C4 on C3 equatorial; N6 on C7 axial; C8 on C7 equatorial; C11 on C12 equatorial; N6 on C7 axial; C3 on C7 equatorial; C13 on C12 equatorial", "delta_e_kcal_per_mol": 0.00}
{"conformer": "2", "shape": "differs in other angles", "delta_e_kcal_per_mol": 2.64}
{"conformer": "3", "shape": "differs in other angles", "delta_e_kcal_per_mol": 6.49}
{"conformer": "4", "shape": "differs in other angles", "delta_e_kcal_per_mol": 7.43}

## C1C[C@@H]2CCN[C@@]23CSCC[C@H]3C1

{"conformer": "1", "shape": "differs in other angles", "delta_e_kcal_per_mol": 0.00}
{"conformer": "2", "shape": "differs in other angles", "delta_e_kcal_per_mol": 3.26}
{"conformer": "3", "shape": "differs in other angles", "delta_e_kcal_per_mol": 4.95}

## C1C[C@@H]2CCN[C@]23CSCC[C@@H]3C1

{"conformer": "1", "shape": "C4 on C3 equatorial; N6 on C7 equatorial; C8 on C7 axial; C11 on C12 equatorial; N6 on C7 axial; C3 on C7 equatorial; C13 on C12 axial", "delta_e_kcal_per_mol": 0.00}
{"conformer": "2", "shape": "differs in other angles", "delta_e_kcal_per_mol": 2.32}
{"conformer": "3", "shape": "differs in other angles", "delta_e_kcal_per_mol": 3.81}

## C1C[C@@H]2CCN[C@]23CSCC[C@H]3C1

{"conformer": "1", "shape": "differs in other angles", "delta_e_kcal_per_mol": 0.00}
{"conformer": "2", "shape": "differs in other angles", "delta_e_kcal_per_mol": 3.26}
{"conformer": "3", "shape": "differs in other angles", "delta_e_kcal_per_mol": 4.39}

## C1C[C@@H]2CCN[C@@]23OCC[C@@H]3N1

{"conformer": "1", "shape": "C4 on C3 equatorial; N6 on C7 axial; O8 on C7 equatorial; C10 on C11 equatorial", "delta_e_kcal_per_mol": 0.00}
{"conformer": "2", "shape": "C4 on C3 equatorial; N6 on C7 axial; O8 on C7 equatorial; C10 on C11 equatorial", "delta_e_kcal_per_mol": 2.97}
{"conformer": "3", "shape": "differs in other angles", "delta_e_kcal_per_mol": 4.54}